# Computed bond lengths and angles of O=S(=O)([C@H]1[C@H]2CCN[C@H]21)[C@]12CCCCC[C@H]1CCC2 (gas phase, atoms numbered as in the SMILES, hydrogens last)

bond: length (Å)
O1=S2: 1.442
S2=O3: 1.438
S2-C4: 1.758
C4-C5: 1.510
C5-C6: 1.521
C6-C7: 1.541
C7-N8: 1.477
N8-C9: 1.439
S2-C10: 1.810
C10-C11: 1.532
C11-C12: 1.532
C12-C13: 1.524
C13-C14: 1.522
C14-C15: 1.527
C15-C16: 1.532
C16-C17: 1.535
C17-C18: 1.523
C18-C19: 1.526
C9-C4: 1.520
C16-C10: 1.560
C9-C5: 1.502
C19-C10: 1.553

angle: value (degrees)
O1-S2-O3: 118.4
O1-S2-C4: 109.5
O1-S2-C10: 107.7
O3-S2-C4: 107.2
O3-S2-C10: 108.3
C4-S2-C10: 104.8
S2-C4-C5: 123.0
S2-C4-C9: 125.8
C5-C4-C9: 59.4
C4-C5-C6: 120.2
C4-C5-C9: 60.6
C6-C5-C9: 107.5
C5-C6-C7: 103.6
C6-C7-N8: 107.8